Tautomeric equilibria, calculated (isolated molecules, 298.15 K, ±1 to 4 kJ/mol)

tautomer A,tautomer B,ΔH (A to B) (kJ/mol),ΔG (A to B) (kJ/mol)
NC(=O)c1ccc2c(S)c[nH]c2c1,NC(=O)C1=CC2=NCC(=S)C2C=C1,172.7,173.2
NC(=O)c1ccc2c(S)c[nH]c2c1,N=C(O)c1ccc2c(S)c[nH]c2c1,48.2,49.4
NC(=O)c1ccc2c(S)c[nH]c2c1,NC(O)=C1C=CC2=C(C1)N=CC2=S,250.2,250.0
NC(=O)c1ccc2c(S)c[nH]c2c1,NC(=O)c1ccc2c(c1)=NCC=2S,108.8,106.7
NC=CCBr,N=CCCBr,4.6,3.3
C=Cc1nccc(C(=O)Cc2nc[nH]c2C(C)(C)C)n1,C=Cc1nccc(C(O)=Cc2nc[nH]c2C(C)(C)C)n1,-18.7,-19.9
C=Cc1nccc(C(=O)Cc2nc[nH]c2C(C)(C)C)n1,C=Cc1nccc(C(O)=Cc2[nH]cnc2C(C)(C)C)n1,-11.9,-13.7
C=Cc1nccc(C(=O)Cc2nc[nH]c2C(C)(C)C)n1,CCc1nccc(C(=O)C=C2N=CN=C2C(C)(C)C)n1,55.7,49.6
C=Cc1nccc(C(=O)Cc2nc[nH]c2C(C)(C)C)n1,C=CC1=NC=CC(=C(O)C=C2N=CN=C2C(C)(C)C)N1,62.7,60.8
CC(=O)c1cnc(C(F)(F)F)nc1,C=C(O)c1cnc(C(F)(F)F)nc1,43.0,44.8
O=C(CCO)Cc1ccc(F)cc1,OCC=C(O)Cc1ccc(F)cc1,40.7,41.0
O=C(CCO)Cc1ccc(F)cc1,OCCC(O)=Cc1ccc(F)cc1,31.1,32.3
C=CC=C(S)C(=O)C(=O)O,C=CCC(=S)C(=O)C(=O)O,40.6,40.5
C=CC=C(S)C(=O)C(=O)O,CC=CC(=S)C(=O)C(=O)O,11.3,10.7